# Calculated bond dissociation enthalpies (gas phase, 298.15 K, some bonds left out, machine-learned potential, ±2 kJ/mol)

## C=C(C)CC(=O)C(C)=O

{"bond": "C-C", "radicals_formed": "C=[C]CC(=O)C(C)=O + [CH3] (methyl radical)", "bond_dissociation_enthalpy_kj_per_mol": 420.1}
{"bond": "C-C", "radicals_formed": "C=[C]C + [CH2]C(=O)C(C)=O", "bond_dissociation_enthalpy_kj_per_mol": 381.4}
{"bond": "C-C", "radicals_formed": "[CH2]C(=C)C + CC(=O)[C]=O", "bond_dissociation_enthalpy_kj_per_mol": 295.5}
{"bond": "C-C", "radicals_formed": "C=C(C)C[C]=O + C[C]=O (acetyl radical)", "bond_dissociation_enthalpy_kj_per_mol": 306.6}
{"bond": "C-C", "radicals_formed": "C=C(C)CC(=O)[C]=O + [CH3] (methyl radical)", "bond_dissociation_enthalpy_kj_per_mol": 351.8}
{"bond": "C-H", "radicals_formed": "[CH]=C(C)CC(=O)C(C)=O + [H] (hydrogen atom)", "bond_dissociation_enthalpy_kj_per_mol": 469.4}
{"bond": "C-H", "radicals_formed": "[CH2]C(=C)CC(=O)C(C)=O + [H] (hydrogen atom)", "bond_dissociation_enthalpy_kj_per_mol": 371.2}
{"bond": "C-H", "radicals_formed": "C=C(C)[CH]C(=O)C(C)=O + [H] (hydrogen atom)", "bond_dissociation_enthalpy_kj_per_mol": 339.9}
{"bond": "C-H", "radicals_formed": "[CH2]C(=O)C(=O)CC(=C)C + [H] (hydrogen atom)", "bond_dissociation_enthalpy_kj_per_mol": 398.4}

## O=S(=O)(CCl)NCO

{"bond": "C-S", "radicals_formed": "O=[S](=O)NCO + [CH2]Cl", "bond_dissociation_enthalpy_kj_per_mol": 294.3}
{"bond": "C-Cl", "radicals_formed": "[CH2]S(=O)(=O)NCO + [Cl] (chlorine atom)", "bond_dissociation_enthalpy_kj_per_mol": 342.3}
{"bond": "N-S", "radicals_formed": "O=[S](=O)CCl + [NH]CO", "bond_dissociation_enthalpy_kj_per_mol": 327.7}
{"bond": "C-N", "radicals_formed": "[NH]S(=O)(=O)CCl + [CH2]O", "bond_dissociation_enthalpy_kj_per_mol": 390.5}
{"bond": "C-O", "radicals_formed": "[CH2]NS(=O)(=O)CCl + [OH] (hydroxyl radical)", "bond_dissociation_enthalpy_kj_per_mol": 398.1}
{"bond": "C-H", "radicals_formed": "O=S(=O)([CH]Cl)NCO + [H] (hydrogen atom)", "bond_dissociation_enthalpy_kj_per_mol": 411.0}
{"bond": "N-H", "radicals_formed": "O=S(=O)(CCl)[N]CO + [H] (hydrogen atom)", "bond_dissociation_enthalpy_kj_per_mol": 448.1}
{"bond": "C-H", "radicals_formed": "O=S(=O)(CCl)N[CH]O + [H] (hydrogen atom)", "bond_dissociation_enthalpy_kj_per_mol": 407.5}
{"bond": "O-H", "radicals_formed": "[O]CNS(=O)(=O)CCl + [H] (hydrogen atom)", "bond_dissociation_enthalpy_kj_per_mol": 448.7}

## Fc1[nH]ccc1Cl

{"bond": "C-F", "radicals_formed": "[F] (fluorine atom) + Clc1[c][nH]cc1", "bond_dissociation_enthalpy_kj_per_mol": 538.7}
{"bond": "C-Cl", "radicals_formed": "Fc1[c]cc[nH]1 + [Cl] (chlorine atom)", "bond_dissociation_enthalpy_kj_per_mol": 423.1}
{"bond": "N-H", "radicals_formed": "FC1=C(Cl)C=C[N]1 + [H] (hydrogen atom)", "bond_dissociation_enthalpy_kj_per_mol": 354.5}
{"bond": "C-H", "radicals_formed": "Fc1[nH][c]cc1Cl + [H] (hydrogen atom)", "bond_dissociation_enthalpy_kj_per_mol": 504.2}
{"bond": "C-H", "radicals_formed": "Fc1[nH]c[c]c1Cl + [H] (hydrogen atom)", "bond_dissociation_enthalpy_kj_per_mol": 505.8}

## C#CCC(Br)CC

{"bond": "C-C", "radicals_formed": "[C]#C + [CH2]C(Br)CC", "bond_dissociation_enthalpy_kj_per_mol": 513.8}
{"bond": "C-C", "radicals_formed": "C#C[CH2] + CC[CH]Br", "bond_dissociation_enthalpy_kj_per_mol": 327.2}
{"bond": "C-Br", "radicals_formed": "C#CC[CH]CC + [Br] (bromine atom)", "bond_dissociation_enthalpy_kj_per_mol": 301.6}
{"bond": "C-C", "radicals_formed": "C#CC[CH]Br + [CH2]C (ethyl radical)", "bond_dissociation_enthalpy_kj_per_mol": 377.6}
{"bond": "C-C", "radicals_formed": "C#CCC([CH2])Br + [CH3] (methyl radical)", "bond_dissociation_enthalpy_kj_per_mol": 370.6}
{"bond": "C-H", "radicals_formed": "[C]#CCC(Br)CC + [H] (hydrogen atom)", "bond_dissociation_enthalpy_kj_per_mol": 558.3}
{"bond": "C-H", "radicals_formed": "C#C[CH]C(Br)CC + [H] (hydrogen atom)", "bond_dissociation_enthalpy_kj_per_mol": 370.8}
{"bond": "C-H", "radicals_formed": "C#CC[C](Br)CC + [H] (hydrogen atom)", "bond_dissociation_enthalpy_kj_per_mol": 411.6}
{"bond": "C-H", "radicals_formed": "C#CCC(Br)[CH]C + [H] (hydrogen atom)", "bond_dissociation_enthalpy_kj_per_mol": 402.7}
{"bond": "C-H", "radicals_formed": "C#CCC(Br)C[CH2] + [H] (hydrogen atom)", "bond_dissociation_enthalpy_kj_per_mol": 426.2}

## CC(=O)OCN(C)N=O

{"bond": "C-C", "radicals_formed": "[CH3] (methyl radical) + CN(CO[C]=O)N=O", "bond_dissociation_enthalpy_kj_per_mol": 398.7}
{"bond": "C-O", "radicals_formed": "C[C]=O (acetyl radical) + CN(C[O])N=O", "bond_dissociation_enthalpy_kj_per_mol": 416.7}
{"bond": "C-O", "radicals_formed": "CC([O])=O + [CH2]N(C)N=O", "bond_dissociation_enthalpy_kj_per_mol": 333.4}
{"bond": "C-N", "radicals_formed": "[CH2]OC(C)=O + C[N]N=O", "bond_dissociation_enthalpy_kj_per_mol": 294.7}
{"bond": "C-N", "radicals_formed": "CC(=O)OC[N]N=O + [CH3] (methyl radical)", "bond_dissociation_enthalpy_kj_per_mol": 300.3}
{"bond": "N-N", "radicals_formed": "C[N]COC(C)=O + [N]=O", "bond_dissociation_enthalpy_kj_per_mol": 192.8}
{"bond": "C-H", "radicals_formed": "[CH2]C(=O)OCN(C)N=O + [H] (hydrogen atom)", "bond_dissociation_enthalpy_kj_per_mol": 416.6}
{"bond": "C-H", "radicals_formed": "CC(=O)O[CH]N(C)N=O + [H] (hydrogen atom)", "bond_dissociation_enthalpy_kj_per_mol": 404.3}
{"bond": "C-H", "radicals_formed": "[CH2]N(COC(C)=O)N=O + [H] (hydrogen atom)", "bond_dissociation_enthalpy_kj_per_mol": 382.8}

## CP(C)CC(C=O)=NO

{"bond": "C-P", "radicals_formed": "[CH3] (methyl radical) + C[P]CC(C=O)=NO", "bond_dissociation_enthalpy_kj_per_mol": 312.9}
{"bond": "C-P", "radicals_formed": "C[P]C + [CH2]C(C=O)=NO", "bond_dissociation_enthalpy_kj_per_mol": 262.0}
{"bond": "C-C", "radicals_formed": "[CH2]P(C)C + O=C[C]=NO", "bond_dissociation_enthalpy_kj_per_mol": 407.0}
{"bond": "C-C", "radicals_formed": "CP(C)C[C]=NO + [CH]=O (formyl radical)", "bond_dissociation_enthalpy_kj_per_mol": 381.4}
{"bond": "N-O", "radicals_formed": "CP(C)CC(=[N])C=O + [OH] (hydroxyl radical)", "bond_dissociation_enthalpy_kj_per_mol": 269.9}
{"bond": "C-H", "radicals_formed": "[CH2]P(C)CC(C=O)=NO + [H] (hydrogen atom)", "bond_dissociation_enthalpy_kj_per_mol": 406.1}
{"bond": "C-H", "radicals_formed": "CP(C)[CH]C(C=O)=NO + [H] (hydrogen atom)", "bond_dissociation_enthalpy_kj_per_mol": 377.8}
{"bond": "C-H", "radicals_formed": "CP(C)CC([C]=O)=NO + [H] (hydrogen atom)", "bond_dissociation_enthalpy_kj_per_mol": 388.8}
{"bond": "O-H", "radicals_formed": "CP(C)CC(C=O)=N[O] + [H] (hydrogen atom)", "bond_dissociation_enthalpy_kj_per_mol": 347.3}

## CC(C)(C)CC(=O)NO

{"bond": "C-C", "radicals_formed": "[CH3] (methyl radical) + C[C](C)CC(=O)NO", "bond_dissociation_enthalpy_kj_per_mol": 364.8}
{"bond": "C-C", "radicals_formed": "C[C](C)C (tert-butyl radical) + [CH2]C(=O)NO", "bond_dissociation_enthalpy_kj_per_mol": 347.8}
{"bond": "C-N", "radicals_formed": "CC(C)(C)C[C]=O + [NH]O", "bond_dissociation_enthalpy_kj_per_mol": 326.0}
{"bond": "N-O", "radicals_formed": "CC(C)(C)CC([NH])=O + [OH] (hydroxyl radical)", "bond_dissociation_enthalpy_kj_per_mol": 296.5}
{"bond": "C-H", "radicals_formed": "[CH2]C(C)(C)CC(=O)NO + [H] (hydrogen atom)", "bond_dissociation_enthalpy_kj_per_mol": 429.2}
{"bond": "C-H", "radicals_formed": "CC(C)(C)[CH]C(=O)NO + [H] (hydrogen atom)", "bond_dissociation_enthalpy_kj_per_mol": 396.3}
{"bond": "N-H", "radicals_formed": "CC(C)(C)CC(=O)[N]O + [H] (hydrogen atom)", "bond_dissociation_enthalpy_kj_per_mol": 355.3}
{"bond": "O-H", "radicals_formed": "CC(C)(C)CC(=O)N[O] + [H] (hydrogen atom)", "bond_dissociation_enthalpy_kj_per_mol": 327.9}

## NS(=O)(=O)c1ncns1

{"bond": "N-S", "radicals_formed": "[NH2] (amino radical) + O=[S](=O)c1ncns1", "bond_dissociation_enthalpy_kj_per_mol": 333.0}
{"bond": "C-S", "radicals_formed": "N[S](=O)=O + [c]1ncns1", "bond_dissociation_enthalpy_kj_per_mol": 331.2}
{"bond": "N-H", "radicals_formed": "[NH]S(=O)(=O)c1ncns1 + [H] (hydrogen atom)", "bond_dissociation_enthalpy_kj_per_mol": 454.5}
{"bond": "C-H", "radicals_formed": "NS(=O)(=O)c1n[c]ns1 + [H] (hydrogen atom)", "bond_dissociation_enthalpy_kj_per_mol": 479.1}